# Enthalpies of isomers (calculated, isolated molecules, 298.15 K)

## C7H12OS2 (±0.5 kcal/mol)

| isomer | ΔH relative to the lowest isomer listed (kcal/mol) |
| --- | --- |
| C=CCCSSC[C@@H]1CO1 | 42.6 |
| C=C[C@@H](S)OC/C=C\SC | 42.6 |
| CS[C@@]12CCC[C@@H]1COS2 | 18.3 |
| CS[C@@H]1CCC(=O)[C@@H](S)C1 | 0.0 |

## C10H17N5O2S (±0.3 kcal/mol)

| isomer | ΔH relative to the lowest isomer listed (kcal/mol) |
| --- | --- |
| CN(C)[C@@H]1CCO[C@@H](C(=O)CSc2ncn[nH]2)N1 | 1.1 |
| CN(C)[C@@H]1CCO[C@H](C(=O)CSc2ncn[nH]2)N1 | 0.0 |

## C8H9BN4O3 (±0.7 kcal/mol)

| isomer | ΔH relative to the lowest isomer listed (kcal/mol) |
| --- | --- |
| OB(O)[C@@H](Oc1nnn[nH]1)c1ccccc1 | 16.5 |
| OB(O)c1cc([C@@H](O)c2cn[nH]n2)ccn1 | 0.0 |